Computed enthalpies of homolysis (gas phase, 298.15 K, some bonds left out, from a machine-learned potential, ±0.02 eV):

COC(=O)c1ccc(N)s1

bond  radicals formed                              enthalpy of homolysis (eV)
C-O   methyl radical ([CH3]) + Nc1ccc(C([O])=O)s1  3.807
C-O   methoxy radical (C[O]) + Nc1ccc([C]=O)s1     4.244
C-C   CO[C]=O + Nc1cc[c]s1                         4.950
C-N   COC(=O)c1cc[c]s1 + amino radical ([NH2])     4.594
C-H   [CH2]OC(=O)c1ccc(N)s1 + hydrogen atom ([H])  4.292
C-H   COC(=O)c1[c]cc(N)s1 + hydrogen atom ([H])    5.039
C-H   COC(=O)c1c[c]c(N)s1 + hydrogen atom ([H])    5.050
N-H   COC(=O)c1ccc([NH])s1 + hydrogen atom ([H])   3.560

COC(=O)c1ccc(OC)s1

bond  radicals formed                               enthalpy of homolysis (eV)
C-O   methyl radical ([CH3]) + COc1ccc(C([O])=O)s1  3.823
C-O   methoxy radical (C[O]) + COc1ccc([C]=O)s1     4.263
C-C   CO[C]=O + COc1cc[c]s1                         4.942
C-O   COC(=O)c1cc[c]s1 + methoxy radical (C[O])     4.476
C-O   COC(=O)c1ccc([O])s1 + methyl radical ([CH3])  2.214
C-H   [CH2]OC(=O)c1ccc(OC)s1 + hydrogen atom ([H])  4.306
C-H   COC(=O)c1[c]cc(OC)s1 + hydrogen atom ([H])    5.043
C-H   COC(=O)c1c[c]c(OC)s1 + hydrogen atom ([H])    5.049
C-H   [CH2]Oc1ccc(C(=O)OC)s1 + hydrogen atom ([H])  4.276

COC(=O)c1ccc(S)s1

bond  radicals formed                              enthalpy of homolysis (eV)
C-C   CO[C]=O + Sc1cc[c]s1                         4.836
C-S   COC(=O)c1cc[c]s1 + sulfanyl radical ([SH])   3.957
C-H   [CH2]OC(=O)c1ccc(S)s1 + hydrogen atom ([H])  4.319
C-H   COC(=O)c1[c]cc(S)s1 + hydrogen atom ([H])    5.060
C-H   COC(=O)c1c[c]c(S)s1 + hydrogen atom ([H])    5.058
S-H   COC(=O)c1ccc([S])s1 + hydrogen atom ([H])    3.259

COC(=O)c1ccc(SC)s1

bond  radicals formed                               enthalpy of homolysis (eV)
C-O   methyl radical ([CH3]) + CSc1ccc(C([O])=O)s1  3.851
C-O   methoxy radical (C[O]) + CSc1ccc([C]=O)s1     4.277
C-C   CO[C]=O + CSc1cc[c]s1                         4.826
C-S   COC(=O)c1cc[c]s1 + C[S]                       3.918
C-S   COC(=O)c1ccc([S])s1 + methyl radical ([CH3])  2.710
C-H   [CH2]OC(=O)c1ccc(SC)s1 + hydrogen atom ([H])  4.306
C-H   COC(=O)c1[c]cc(SC)s1 + hydrogen atom ([H])    5.055
C-H   COC(=O)c1c[c]c(SC)s1 + hydrogen atom ([H])    5.050
C-H   [CH2]Sc1ccc(C(=O)OC)s1 + hydrogen atom ([H])  4.090

COC(=O)c1ccc([N+](=O)[O-])s1

bond  radicals formed                                         enthalpy of homolysis (eV)
C-O   methyl radical ([CH3]) + [O]C(=O)c1ccc([N+](=O)[O-])s1  3.927
C-O   methoxy radical (C[O]) + O=[C]c1ccc([N+](=O)[O-])s1     4.368
C-C   CO[C]=O + O=[N+]([O-])c1cc[c]s1                         4.829
C-H   [CH2]OC(=O)c1ccc([N+](=O)[O-])s1 + hydrogen atom ([H])  4.326
C-H   COC(=O)c1[c]cc([N+](=O)[O-])s1 + hydrogen atom ([H])    5.095
C-H   COC(=O)c1c[c]c([N+](=O)[O-])s1 + hydrogen atom ([H])    5.147
C-N   COC(=O)c1cc[c]s1 + O=[N+][O-]                           3.164

COC(=O)c1ccc([SiH3])s1

bond  radicals formed                                   enthalpy of homolysis (eV)
C-O   methyl radical ([CH3]) + [O]C(=O)c1ccc([SiH3])s1  3.842
C-O   methoxy radical (C[O]) + O=[C]c1ccc([SiH3])s1     4.305
C-C   CO[C]=O + [SiH3]c1cc[c]s1                         4.842
C-Si  COC(=O)c1cc[c]s1 + [SiH3]                         4.565
C-H   [CH2]OC(=O)c1ccc([SiH3])s1 + hydrogen atom ([H])  4.306
C-H   COC(=O)c1[c]cc([SiH3])s1 + hydrogen atom ([H])    5.053
C-H   COC(=O)c1c[c]c([SiH3])s1 + hydrogen atom ([H])    4.973
Si-H  COC(=O)c1ccc([SiH2])s1 + hydrogen atom ([H])      3.897

COCc1ccc(-c2ccccc2)s1

bond  radicals formed                                   enthalpy of homolysis (eV)
C-O   methyl radical ([CH3]) + [O]Cc1ccc(-c2ccccc2)s1   3.688
C-O   methoxy radical (C[O]) + [CH2]c1ccc(-c2ccccc2)s1  2.976
C-C   [CH2]OC + [c]1ccc(-c2ccccc2)s1                    4.518
C-C   COCc1cc[c]s1 + phenyl radical ([c]1ccccc1)        5.342
C-H   [CH2]OCc1ccc(-c2ccccc2)s1 + hydrogen atom ([H])   4.194
C-H   CO[CH]c1ccc(-c2ccccc2)s1 + hydrogen atom ([H])    3.538
C-H   COCc1[c]cc(-c2ccccc2)s1 + hydrogen atom ([H])     5.000
C-H   COCc1c[c]c(-c2ccccc2)s1 + hydrogen atom ([H])     4.986
C-H   COCc1ccc(-c2[c]cccc2)s1 + hydrogen atom ([H])     4.886
C-H   COCc1ccc(-c2c[c]ccc2)s1 + hydrogen atom ([H])     4.889
C-H   COCc1ccc(-c2cc[c]cc2)s1 + hydrogen atom ([H])     4.904

COCc1ccc(CF)s1

bond  radicals formed                            enthalpy of homolysis (eV)
C-O   methyl radical ([CH3]) + [O]Cc1ccc(CF)s1   3.688
C-O   methoxy radical (C[O]) + [CH2]c1ccc(CF)s1  3.039
C-C   [CH2]OC + FCc1cc[c]s1                      4.511
C-C   COCc1cc[c]s1 + [CH2]F                      4.683
C-F   [CH2]c1ccc(COC)s1 + fluorine atom ([F])    4.161
C-H   [CH2]OCc1ccc(CF)s1 + hydrogen atom ([H])   4.215
C-H   CO[CH]c1ccc(CF)s1 + hydrogen atom ([H])    3.576
C-H   COCc1[c]cc(CF)s1 + hydrogen atom ([H])     5.012
C-H   COCc1c[c]c(CF)s1 + hydrogen atom ([H])     5.013
C-H   COCc1ccc([CH]F)s1 + hydrogen atom ([H])    3.738